## Calculated bonds broken and formed (gas phase, 298.15 K, bond dissociation enthalpies in kcal/mol, from a machine-learned potential, ±0.5 kcal/mol)

FCC1C=COC1 + Cl → FC(Cl)C1C=COC1 + [H][H]: ΔH 12.1 kcal/mol
  broken: C-H in FCC1C=COC1 99.5, Cl-H in Cl 103.0
  formed: C-Cl in FC(Cl)C1C=COC1 86.3, H-H in [H][H] 104.1

N#CCC1C=COC1 + CCl → C + N#CCC1C=COC1Cl: ΔH -7.0 kcal/mol
  broken: H-C in N#CCC1C=COC1 94.5, C-Cl in CCl 83.6
  formed: H-C in C 104.7, C-Cl in N#CCC1C=COC1Cl 80.4